## Computed vibrations (isolated molecules, harmonic)

### C=C[C@@H](OC/C=C/c1ccco1)[Si](C)(C)C, C13H20O2Si

Harmonic vibrations (cm^-1): 18, 26, 35, 46, 82, 97, 108, 113, 137, 151, 155, 164, 168, 192, 206, 216, 239, 277, 293, 323, 350, 361, 416, 519, 581, 605, 623, 646, 680, 681, 700, 703, 729, 748, 755, 764, 807, 808, 846, 866, 866, 878, 879, 899, 927, 933, 945, 973, 989, 1010, 1026, 1032, 1058, 1098, 1118, 1139, 1187, 1193, 1232, 1278, 1284, 1286, 1292, 1298, 1313, 1314, 1333, 1357, 1390, 1428, 1441, 1455, 1461, 1462, 1467, 1471, 1479, 1500, 1532, 1607, 1678, 1713, 2970, 3024, 3026, 3027, 3030, 3088, 3106, 3108, 3112, 3113, 3117, 3121, 3141, 3154, 3162, 3172, 3244, 3257, 3269, 3293
Zero-point energy: 783.5 kJ/mol
Entropy at 298.15 K (vibrations below 60 cm^-1 counted as 60): 601.4 J/(mol K)
Rotational constants (GHz): 0.795, 0.215, 0.196

### C=C[C@@H](OC/C=C\c1ccco1)[Si](C)(C)C, C13H20O2Si

Harmonic vibrations (cm^-1): 19, 27, 35, 42, 66, 97, 106, 136, 141, 150, 162, 168, 182, 192, 206, 216, 240, 271, 290, 326, 342, 376, 507, 551, 584, 605, 622, 645, 680, 684, 700, 702, 729, 740, 751, 763, 778, 807, 827, 866, 866, 877, 882, 901, 923, 930, 939, 967, 988, 999, 1023, 1032, 1053, 1084, 1109, 1128, 1183, 1194, 1241, 1244, 1284, 1285, 1292, 1305, 1313, 1319, 1356, 1381, 1429, 1430, 1441, 1455, 1461, 1462, 1466, 1471, 1479, 1510, 1532, 1600, 1679, 1702, 2969, 3025, 3027, 3030, 3066, 3106, 3109, 3111, 3113, 3118, 3120, 3134, 3139, 3153, 3155, 3174, 3242, 3257, 3268, 3291
Zero-point energy: 784.5 kJ/mol
Entropy at 298.15 K (vibrations below 60 cm^-1 counted as 60): 597.5 J/(mol K)
Rotational constants (GHz): 0.772, 0.272, 0.261

### C=C[C@@H](OC/C=C/c1ccco1)c1ccco1, C14H14O3

Harmonic vibrations (cm^-1): 19, 35, 36, 59, 68, 86, 109, 137, 152, 204, 228, 302, 322, 352, 378, 396, 459, 466, 559, 605, 611, 638, 681, 725, 749, 753, 756, 799, 808, 825, 846, 880, 880, 898, 899, 922, 945, 946, 962, 989, 991, 1013, 1018, 1029, 1032, 1088, 1100, 1108, 1135, 1182, 1184, 1188, 1229, 1239, 1268, 1279, 1298, 1306, 1313, 1323, 1338, 1348, 1396, 1424, 1428, 1465, 1496, 1532, 1545, 1607, 1635, 1697, 1712, 3017, 3025, 3095, 3145, 3163, 3172, 3179, 3239, 3254, 3257, 3265, 3268, 3291, 3292
Zero-point energy: 652.5 kJ/mol
Entropy at 298.15 K (vibrations below 60 cm^-1 counted as 60): 534.8 J/(mol K)
Rotational constants (GHz): 0.767, 0.244, 0.216